## Conformers (calculated, gas phase, atoms numbered as in the SMILES, hydrogens last, ±0.4 kJ/mol)

### C[C@H](C[N+](=O)[O-])c1nccc(Br)c1N

| conformer | shape | energy above the lowest (kJ/mol) |
| --- | --- | --- |
| 1 | C1-C2-C3-N4 176°; C2-C3-N4-O5 149°; C1-C2-C7-N8 55°; C11-C13-N14-H23 141°; hydrogen bond N14-H···O6 2.21 Å | 0.0 |
| 2 | C1-C2-C3-N4 64°; C2-C3-N4-O5 58°; C1-C2-C7-N8 101°; C11-C13-N14-H23 156° | 6.1 |
| 3 | C1-C2-C3-N4 70°; C2-C3-N4-O5 -120°; C1-C2-C7-N8 19°; C11-C13-N14-H23 -20° | 6.7 |
| 4 | C1-C2-C3-N4 176°; C2-C3-N4-O5 -20°; C1-C2-C7-N8 96°; C11-C13-N14-H23 -155° | 8.6 |

### C#C[C@H]1CCC[C@@H](N(C)C)C1

| conformer | shape | energy above the lowest (kJ/mol) |
| --- | --- | --- |
| 1 | C6-C7-N8-C9 73°; C2 on C3 equatorial; N8 on C7 equatorial | 0.0 |
| 2 | C6-C7-N8-C9 -59°; C2 on C3 equatorial; N8 on C7 equatorial | 0.8 |
| 3 | C6-C7-N8-C9 -57° | 23.8 |
| 4 | C6-C7-N8-C9 -158° | 24.7 |

### Cc1ccc(C(=O)C[C@H]2NCCCC[C@@H]2Br)cc1

| conformer | shape | energy above the lowest (kJ/mol) |
| --- | --- | --- |
| 1 | C4-C5-C6-O7 -5°; C5-C6-C8-C9 88°; C6-C8-C9-N10 69°; hydrogen bond N10-H···O7 2.26 Å | 0.0 |
| 2 | C4-C5-C6-O7 172°; C5-C6-C8-C9 -94°; C6-C8-C9-N10 -49°; hydrogen bond N10-H···O7 2.25 Å | 1.2 |
| 3 | C4-C5-C6-O7 180°; C5-C6-C8-C9 178°; C6-C8-C9-N10 68°; hydrogen bond N10-H···O7 2.25 Å | 1.8 |
| 4 | C4-C5-C6-O7 -177°; C5-C6-C8-C9 180°; C6-C8-C9-N10 -61°; hydrogen bond N10-H···O7 2.22 Å | 2.5 |
| 5 | C4-C5-C6-O7 15°; C5-C6-C8-C9 66°; C6-C8-C9-N10 52° | 9.1 |

### COc1cccc(OCC(C)=O)c1

| conformer | shape | energy above the lowest (kJ/mol) |
| --- | --- | --- |
| 1 | C1-O2-C3-C4 -179°; C6-C7-O8-C9 0°; C7-O8-C9-C10 -72°; O8-C9-C10-C11 -25° | 0.0 |
| 2 | C1-O2-C3-C4 -179°; C6-C7-O8-C9 2°; C7-O8-C9-C10 -73°; O8-C9-C10-C11 -25° | 0.1 |
| 3 | C1-O2-C3-C4 -179°; C6-C7-O8-C9 179°; C7-O8-C9-C10 -70°; O8-C9-C10-C11 -29° | 0.6 |
| 4 | C1-O2-C3-C4 -1°; C6-C7-O8-C9 -179°; C7-O8-C9-C10 -74°; O8-C9-C10-C11 -23° | 0.7 |
| 5 | C1-O2-C3-C4 179°; C6-C7-O8-C9 0°; C7-O8-C9-C10 179°; O8-C9-C10-C11 -4° | 2.7 |

### CC(=N)c1ccncc1

| conformer | shape | energy above the lowest (kJ/mol) |
| --- | --- | --- |
| 1 | C1-C2-C4-C5 0° | 0.0 |
| 2 | C1-C2-C4-C5 -25° | 5.1 |

### O=S(=O)(Nc1ccccc1)c1cc(CCO)c2cn[nH]c2c1

| conformer | shape | energy above the lowest (kJ/mol) |
| --- | --- | --- |
| 1 | O1-S2-N4-C5 -169°; S2-N4-C5-C6 -68°; O1-S2-C11-C12 -160°; C12-C13-C14-C15 -97°; C13-C14-C15-O16 69° | 0.0 |
| 2 | O1-S2-N4-C5 -173°; S2-N4-C5-C6 -66°; O1-S2-C11-C12 -172°; C12-C13-C14-C15 -109°; C13-C14-C15-O16 54° | 5.2 |
| 3 | O1-S2-N4-C5 166°; S2-N4-C5-C6 -105°; O1-S2-C11-C12 -40°; C12-C13-C14-C15 -98°; C13-C14-C15-O16 63° | 5.7 |
| 4 | O1-S2-N4-C5 59°; S2-N4-C5-C6 111°; O1-S2-C11-C12 161°; C12-C13-C14-C15 -95°; C13-C14-C15-O16 -68° | 8.3 |
| 5 | O1-S2-N4-C5 172°; S2-N4-C5-C6 66°; O1-S2-C11-C12 169°; C12-C13-C14-C15 -100°; C13-C14-C15-O16 -178° | 9.7 |